Effects of one substituent, computed (gas phase, 298.15 K, machine-learned potential, ±2 kJ/mol)

Bond dissociation enthalpy:

| substituent | molecule | product | bond dissociation enthalpy (kJ/mol) |
| --- | --- | --- | --- |
| trimethylsilyl | C[Si](C)(C)CCc1ccc(F)cc1 | C[Si](C)(C)C[CH]c1ccc(F)cc1 + [H] | 356 |
| methylthio | CSCCc1ccc(F)cc1 | CSC[CH]c1ccc(F)cc1 + [H] | 365 |
| H | CCc1ccc(F)cc1 | C[CH]c1ccc(F)cc1 + [H] | 366 |
| methyl | CCCc1ccc(F)cc1 | CC[CH]c1ccc(F)cc1 + [H] | 369 |
| hydroxymethyl | OCCCc1ccc(F)cc1 | OCC[CH]c1ccc(F)cc1 + [H] | 372 |
| cyclopropyl | Fc1ccc(CCC2CC2)cc1 | Fc1ccc([CH]CC2CC2)cc1 + [H] | 372 |
| cyano | N#CCCc1ccc(F)cc1 | N#CC[CH]c1ccc(F)cc1 + [H] | 375 |

Deprotonation enthalpy:

| substituent | molecule | product | deprotonation enthalpy (kJ/mol) |
| --- | --- | --- | --- |
| peroxycarboxy | O=C(CC(=O)OO)NCCO | O=C([CH-]C(=O)OO)NCCO | 1385 |
| carbamoyl | NC(=O)CC(=O)NCCO | NC(=O)[CH-]C(=O)NCCO | 1424 |
| vinyl | C=CCC(=O)NCCO | C=C[CH-]C(=O)NCCO | 1474 |
| chloro | O=C(CCl)NCCO | O=C([CH-]Cl)NCCO | 1495 |
| aminomethyl | NCCC(=O)NCCO | NC[CH-]C(=O)NCCO | 1514 |
| benzyl | O=C(CCc1ccccc1)NCCO | O=C([CH-]Cc1ccccc1)NCCO | 1518 |
| hydroxy | O=C(CO)NCCO | O=C([CH-]O)NCCO | 1520 |
| cyclopropyl | O=C(CC1CC1)NCCO | O=C([CH-]C1CC1)NCCO | 1526 |
| dimethylamino | CN(C)CC(=O)NCCO | CN(C)[CH-]C(=O)NCCO | 1529 |
| methyl | CCC(=O)NCCO | C[CH-]C(=O)NCCO | 1533 |
| methoxy | COCC(=O)NCCO | CO[CH-]C(=O)NCCO | 1535 |
| H | CC(=O)NCCO | [CH2-]C(=O)NCCO | 1559 |

| substituent | molecule | product | deprotonation enthalpy (kJ/mol) |
| --- | --- | --- | --- |
| carbamoyl | NC(=O)c1cccc(NC(=O)CCl)c1 | NC(=O)c1cccc(NC(=O)[CH-]Cl)c1 | 1475 |
| bromo | O=C(CCl)Nc1cccc(Br)c1 | O=C([CH-]Cl)Nc1cccc(Br)c1 | 1482 |
| acetamido | CC(=O)Nc1cccc(NC(=O)CCl)c1 | CC(=O)Nc1cccc(NC(=O)[CH-]Cl)c1 | 1484 |
| methoxycarbonyl | COC(=O)c1cccc(NC(=O)CCl)c1 | COC(=O)c1cccc(NC(=O)[CH-]Cl)c1 | 1488 |
| fluoro | O=C(CCl)Nc1cccc(F)c1 | O=C([CH-]Cl)Nc1cccc(F)c1 | 1489 |
| ethynyl | C#Cc1cccc(NC(=O)CCl)c1 | C#Cc1cccc(NC(=O)[CH-]Cl)c1 | 1489 |
| hydroxymethyl | O=C(CCl)Nc1cccc(CO)c1 | O=C([CH-]Cl)Nc1cccc(CO)c1 | 1490 |
| methylthio | CSc1cccc(NC(=O)CCl)c1 | CSc1cccc(NC(=O)[CH-]Cl)c1 | 1490 |
| hydroxy | O=C(CCl)Nc1cccc(O)c1 | O=C([CH-]Cl)Nc1cccc(O)c1 | 1492 |
| methoxy | COc1cccc(NC(=O)CCl)c1 | COc1cccc(NC(=O)[CH-]Cl)c1 | 1496 |
| vinyl | C=Cc1cccc(NC(=O)CCl)c1 | C=Cc1cccc(NC(=O)[CH-]Cl)c1 | 1497 |
| tert-butyl | CC(C)(C)c1cccc(NC(=O)CCl)c1 | CC(C)(C)c1cccc(NC(=O)[CH-]Cl)c1 | 1500 |